Computed reaction energies (gas phase, 298.15 K, from a machine-learned potential, ±0.6 kcal/mol):

{"reaction": "NCC1(Cl)CCN([N+](=O)[O-])CC1 + Cl ⇌ NCC1CCN([N+](=O)[O-])CC1 + ClCl", "heat_of_reaction_kcal_per_mol": 34.6, "delta_g_kcal_per_mol": 33.0}
{"reaction": "NC(Cl)C1CCN([N+](=O)[O-])CC1 + Cl ⇌ NCC1CCN([N+](=O)[O-])CC1 + ClCl", "heat_of_reaction_kcal_per_mol": 35.5, "delta_g_kcal_per_mol": 34.7}
{"reaction": "CC1CCN([N+](=O)[O-])CC1 + CN ⇌ NCC1CCN([N+](=O)[O-])CC1 + C", "heat_of_reaction_kcal_per_mol": -4.2, "delta_g_kcal_per_mol": -2.7}
{"reaction": "NCC1CCNCC1Cl + Cl ⇌ NCC1CCNCC1 + ClCl", "heat_of_reaction_kcal_per_mol": 32.8, "delta_g_kcal_per_mol": 32.0}
{"reaction": "CC1CCNCC1 + CN ⇌ NCC1CCNCC1 + C", "heat_of_reaction_kcal_per_mol": -4.2, "delta_g_kcal_per_mol": -2.3}
{"reaction": "NCC1CCNC(Cl)C1 + Cl ⇌ NCC1CCNCC1 + ClCl", "heat_of_reaction_kcal_per_mol": 37.3, "delta_g_kcal_per_mol": 36.8}